**Conformers, calculated (isolated molecules, atoms numbered as in the SMILES, hydrogens last, ±0.4 kJ/mol)**

CC#CC[C@@H](F)[SiH3]:

| conformer | shape | ΔE (kJ/mol) |
| --- | --- | --- |
| 1 | C3-C4-C5-F6 178° | 0.00 |
| 2 | C3-C4-C5-F6 -71° | 3.06 |
| 3 | C3-C4-C5-F6 -71° | 3.22 |
| 4 | C3-C4-C5-F6 64° | 4.62 |

16
CC#CC[C@@H](F)[SiH3] conformer 1, 0.00 kJ/mol
C 0.20 1.05 2.92
C 0.47 0.88 1.49
C 0.70 0.73 0.32
C 0.92 0.52 -1.11
C -0.34 -0.04 -1.77
F -0.07 -0.18 -3.14
Si -0.90 -1.73 -1.12
H -0.17 2.06 3.12
H 1.11 0.90 3.50
H -0.55 0.34 3.26
H 1.74 -0.18 -1.27
H 1.19 1.45 -1.60
H -1.14 0.69 -1.69
H -1.51 -1.59 0.22
H -1.90 -2.27 -2.06
H 0.27 -2.62 -1.05

16
CC#CC[C@@H](F)[SiH3] conformer 2, 3.06 kJ/mol
C -1.95 -2.13 1.03
C -1.41 -0.83 0.65
C -0.96 0.25 0.33
C -0.37 1.52 -0.07
C 1.15 1.49 -0.14
F 1.67 1.41 1.16
Si 1.88 0.05 -1.15
H -1.27 -2.93 0.74
H -2.10 -2.18 2.11
H -2.91 -2.31 0.55
H -0.75 1.81 -1.05
H -0.67 2.31 0.63
H 1.49 2.44 -0.55
H 1.19 0.01 -2.46
H 3.31 0.31 -1.35
H 1.70 -1.22 -0.43

16
CC#CC[C@@H](F)[SiH3] conformer 3, 3.22 kJ/mol
C 0.56 -2.12 -2.14
C 0.65 -0.89 -1.37
C 0.73 0.13 -0.74
C 0.78 1.35 0.06
C -0.47 1.59 0.90
F -1.53 1.94 0.04
Si -1.05 0.11 1.94
H 0.84 -2.98 -1.53
H 1.22 -2.09 -3.01
H -0.46 -2.28 -2.50
H 0.94 2.22 -0.58
H 1.63 1.30 0.75
H -0.29 2.46 1.54
H 0.12 -0.40 2.69
H -2.07 0.58 2.89
H -1.61 -0.94 1.08

16
CC#CC[C@@H](F)[SiH3] conformer 4, 4.62 kJ/mol
C 2.06 1.42 2.63
C 1.14 1.10 1.54
C 0.38 0.83 0.65
C -0.53 0.49 -0.44
C -0.50 -1.00 -0.78
F -0.97 -1.72 0.32
Si -1.59 -1.46 -2.27
H 1.50 1.66 3.54
H 2.68 2.28 2.38
H 2.71 0.58 2.85
H -0.26 1.05 -1.34
H -1.55 0.77 -0.18
H 0.53 -1.31 -0.95
H -1.04 -0.80 -3.47
H -1.58 -2.92 -2.45
H -2.96 -0.98 -2.02

c1cnc2c(c1)C[C@@H](NCc1ccncn1)CC2:

| conformer | shape | ΔE (kJ/mol) |
| --- | --- | --- |
| 1 | C7-C8-N9-C10 -63°; C8-N9-C10-C11 95°; N9-C10-C11-C12 34° | 0.00 |
| 2 | C7-C8-N9-C10 -159°; C8-N9-C10-C11 65°; N9-C10-C11-C12 -147° | 3.72 |
| 3 | C7-C8-N9-C10 -168°; C8-N9-C10-C11 162°; N9-C10-C11-C12 141° | 5.23 |
| 4 | C7-C8-N9-C10 -68°; C8-N9-C10-C11 -162°; N9-C10-C11-C12 -136° | 7.75 |

O=C(N[C@@]12CCS[C@@H]1CCNC2)[C@@H]1CCCSC1:

| conformer | shape | ΔE (kJ/mol) |
| --- | --- | --- |
| 1 | O1-C2-N3-C4 -11°; C2-N3-C4-C5 -167°; O1-C2-C13-C14 76°; N3 on C4 equatorial; C5 on C4 axial; S7 on C8 equatorial; C2 on C13 equatorial | 0.00 |
| 2 | O1-C2-N3-C4 6°; C2-N3-C4-C5 60°; O1-C2-C13-C14 -105° | 12.09 |
| 3 | O1-C2-N3-C4 9°; C2-N3-C4-C5 61°; O1-C2-C13-C14 47° | 18.23 |
| 4 | O1-C2-N3-C4 2°; C2-N3-C4-C5 61°; O1-C2-C13-C14 55° | 19.72 |

O=C(N[C@@]12CCS[C@H]1CCNC2)[C@@H]1CCCSC1:

| conformer | shape | ΔE (kJ/mol) |
| --- | --- | --- |
| 1 | O1-C2-N3-C4 -1°; C2-N3-C4-C5 69°; O1-C2-C13-C14 73°; N3 on C4 axial; C5 on C4 equatorial; S7 on C8 equatorial; C2 on C13 equatorial | 0.00 |
| 2 | O1-C2-N3-C4 7°; C2-N3-C4-C5 60°; O1-C2-C13-C14 -109° | 13.23 |
| 3 | O1-C2-N3-C4 12°; C2-N3-C4-C5 60°; O1-C2-C13-C14 27° | 17.54 |
| 4 | O1-C2-N3-C4 -166°; C2-N3-C4-C5 59°; O1-C2-C13-C14 47°; N3 on C4 axial; C5 on C4 equatorial; S7 on C8 equatorial; C2 on C13 equatorial | 19.06 |
| 5 | O1-C2-N3-C4 13°; C2-N3-C4-C5 61°; O1-C2-C13-C14 32° | 21.69 |

O=C(N[C@@]12CCS[C@H]1CCNC2)[C@H]1CCCSC1:

| conformer | shape | ΔE (kJ/mol) |
| --- | --- | --- |
| 1 | O1-C2-N3-C4 11°; C2-N3-C4-C5 63°; O1-C2-C13-C14 -67°; N3 on C4 axial; C5 on C4 equatorial; S7 on C8 equatorial; C2 on C13 equatorial | 0.00 |
| 2 | O1-C2-N3-C4 8°; C2-N3-C4-C5 65°; O1-C2-C13-C14 -44°; N3 on C4 axial; C5 on C4 equatorial; S7 on C8 equatorial; C2 on C13 equatorial | 0.63 |
| 3 | O1-C2-N3-C4 10°; C2-N3-C4-C5 61°; O1-C2-C13-C14 163°; N3 on C4 axial; C5 on C4 equatorial; S7 on C8 equatorial; C2 on C13 equatorial | 4.43 |
| 4 | O1-C2-N3-C4 -1°; C2-N3-C4-C5 70°; O1-C2-C13-C14 115°; N3 on C4 axial; C5 on C4 equatorial; S7 on C8 equatorial; C2 on C13 equatorial | 9.80 |
| 5 | O1-C2-N3-C4 6°; C2-N3-C4-C5 63°; O1-C2-C13-C14 101° | 18.66 |

CP(C)/C(CC(=O)O)=N\O:

| conformer | shape | ΔE (kJ/mol) |
| --- | --- | --- |
| 1 | C1-P2-C4-C5 114°; P2-C4-C5-C6 -79°; C4-C5-C6-O7 -4°; C5-C6-O8-H19 179°; C4-N9-O10-H20 -176° | 0.00 |
| 2 | C1-P2-C4-C5 -17°; P2-C4-C5-C6 74°; C4-C5-C6-O7 -153°; C5-C6-O8-H19 177°; C4-N9-O10-H20 175° | 4.20 |
| 3 | C1-P2-C4-C5 119°; P2-C4-C5-C6 174°; C4-C5-C6-O7 97°; C5-C6-O8-H19 178°; C4-N9-O10-H20 -176° | 9.95 |
| 4 | C1-P2-C4-C5 -17°; P2-C4-C5-C6 -170°; C4-C5-C6-O7 175°; C5-C6-O8-H19 2°; C4-N9-O10-H20 175°; hydrogen bond O8-H···N9 1.75 Å | 10.25 |